**Isomers (calculated, gas phase, 298.15 K)**

**C6H10O4S (±0.9 kJ/mol)**

isomer: relative enthalpy (kJ/mol)
O=S(=O)(O)O/C=C\CC1CC1: 0
O=S(=O)(O)O/C=C/CC1CC1: 0

**C6H12O4S (±2 kJ/mol)**

C[C@@H](CC(=O)O)CS(C)(=O)=O: 0
CCCOC(=O)CS(C)(=O)=O: 49
CC(=O)C[C@@H](O)CS(C)(=O)=O: 64
CCCC(=O)OCS(C)(=O)=O: 62

**C6H9NO (±0.8 kJ/mol)**

C#C/C=C(/O)CCN: 0
C#C/C=C(\O)CCN: 4

**C13H14O2S (±1.1 kJ/mol)**

O[C@@H](Cc1ccccc1)[C@@H](O)c1cccs1: 0
O[C@H](Cc1ccccc1)[C@@H](O)c1cccs1: 1

**C6H9NO3 (±0.8 kJ/mol)**

CO/C=N/C(=O)C[C@@H]1CO1: 0
CO/C=N\C(=O)C[C@@H]1CO1: 16

**C6H10N2O4 (±2 kJ/mol)**

CC(=O)[C@@H](N)C(=O)NCC(=O)O: 46
O=C(O)N1CCN(C(=O)O)CC1: 0

**C6H8O4 (±0.8 kJ/mol)**

CO/C=C\[C@@H](C=O)C(=O)O: 0
CO/C=C/[C@@H](C=O)C(=O)O: 0

**C11H21NO (±2 kJ/mol)**

C1CC[C@@H]2CCOCCC[C@@H]2NC1: 145
CC(C)[C@@H]1CCCCC[C@H]1/C=N/O: 200
NC[C@@]12CCC[C@@H]1C[C@@H](CO)CC2: 48
CC(=O)N1CCCC[C@@H]1C(C)(C)C: 0
O[C@@H]1NCC[C@H]2CCCCCC[C@@H]21: 70